# Calculated conformers of ClCOCC1CC1 (isolated molecules, atoms numbered as in the SMILES, hydrogens last, from a machine-learned potential, ±0.4 kJ/mol)

conformer,shape,ΔE (kJ/mol)
1,Cl1-C2-O3-C4 67°; C2-O3-C4-C5 60°; O3-C4-C5-C6 -92°,0.0
2,Cl1-C2-O3-C4 72°; C2-O3-C4-C5 177°; O3-C4-C5-C6 81°,1.0
3,Cl1-C2-O3-C4 73°; C2-O3-C4-C5 -178°; O3-C4-C5-C6 -80°,2.1
4,Cl1-C2-O3-C4 -65°; C2-O3-C4-C5 -53°; O3-C4-C5-C6 -138°,3.6
5,Cl1-C2-O3-C4 -91°; C2-O3-C4-C5 68°; O3-C4-C5-C6 -164°,9.0